**Calculated proton affinities (isolated molecules, 298.15 K, ±2 kJ/mol)**

NCc1cc(C=O)on1

| ion formed | atom | proton affinity (kJ/mol) |
| --- | --- | --- |
| [NH3+]Cc1cc(C=O)on1 | N | 890.6 |
| NCc1cc(C=O)o[nH+]1 | N | 869.6 |
| NCc1cc(C=[OH+])on1 | O | 801.9 |

NCc1cc(CO)no1

| ion formed | atom | proton affinity (kJ/mol) |
| --- | --- | --- |
| NCc1cc(CO)[nH+]o1 | N | 907.8 |
| [NH3+]Cc1cc(CO)no1 | N | 892.2 |
| NCc1cc(C[OH2+])no1 | O | 811.3 |

NCc1cc(Cl)on1

| ion formed | atom | proton affinity (kJ/mol) |
| --- | --- | --- |
| [NH3+]Cc1cc(Cl)on1 | N | 898.7 |
| NCc1cc(Cl)o[nH+]1 | N | 883.3 |

NCc1cc(O)no1

| ion formed | atom | proton affinity (kJ/mol) |
| --- | --- | --- |
| [NH3+]Cc1cc(O)no1 | N | 884.7 |
| NCc1cc(O)[nH+]o1 | N | 882.9 |
| NCc1cc([OH2+])no1 | O | 696.4 |

NCc1cc(O)on1

| ion formed | atom | proton affinity (kJ/mol) |
| --- | --- | --- |
| [NH3+]Cc1cc(O)on1 | N | 914.3 |
| NCc1cc(O)o[nH+]1 | N | 906.8 |
| NCc1cc([OH2+])on1 | O | 669.8 |

Nc1cc(Br)no1

| ion formed | atom | proton affinity (kJ/mol) |
| --- | --- | --- |
| Nc1cc(Br)[nH+]o1 | N | 884.2 |
| [NH3+]c1cc(Br)no1 | N | 783.1 |

Nc1cc(C2CC2)no1

| ion formed | atom | proton affinity (kJ/mol) |
| --- | --- | --- |
| Nc1cc(C2CC2)[nH+]o1 | N | 930.1 |
| [NH3+]c1cc(C2CC2)no1 | N | 815.4 |

Nc1cc(C2CC2)on1

| ion formed | atom | proton affinity (kJ/mol) |
| --- | --- | --- |
| Nc1cc(C2CC2)o[nH+]1 | N | 924.1 |
| [NH3+]c1cc(C2CC2)on1 | N | 849.8 |